## Calculated vibrations (gas phase, harmonic)

### CO[C@H](O)[C@H](c1ccncn1)C(C)(C)C, C11H18N2O2

Frequencies (harmonic, cm-1): 53, 60, 63, 83, 104, 147, 164, 196, 241, 250, 274, 286, 296, 313, 316, 340, 341, 374, 385, 396, 409, 497, 538, 569, 620, 662, 700, 770, 816, 853, 892, 943, 952, 955, 966, 972, 982, 1010, 1020, 1055, 1059, 1063, 1100, 1118, 1160, 1181, 1188, 1190, 1200, 1227, 1240, 1258, 1271, 1289, 1325, 1343, 1378, 1397, 1402, 1413, 1422, 1428, 1435, 1480, 1486, 1494, 1501, 1502, 1506, 1512, 1520, 1522, 1534, 1600, 1630, 3020, 3020, 3024, 3028, 3034, 3079, 3093, 3094, 3100, 3107, 3114, 3128, 3142, 3151, 3175, 3185, 3207, 3806
Zero-point energy: 7.733 eV
Entropy at 298.15 K (vibrations below 60 cm^-1 counted as 60): 520.2 J/(mol K)
Rotational constants (GHz): 0.758, 0.539, 0.384

### NC(=O)C[C@H](Br)C1CCC1, C7H12BrNO

Frequencies (harmonic, cm-1): 34, 54, 80, 101, 122, 154, 248, 292, 343, 382, 386, 456, 554, 574, 615, 649, 727, 788, 801, 892, 911, 939, 946, 966, 990, 1044, 1074, 1096, 1135, 1169, 1186, 1207, 1222, 1259, 1261, 1265, 1280, 1288, 1292, 1333, 1400, 1422, 1475, 1483, 1491, 1517, 1634, 1773, 3044, 3052, 3055, 3063, 3073, 3097, 3112, 3118, 3128, 3140, 3593, 3727
Zero-point energy: 5.053 eV
Entropy at 298.15 K (vibrations below 60 cm^-1 counted as 60): 444.2 J/(mol K)
Rotational constants (GHz): 1.248, 0.643, 0.466

### COc1ccc(/C(C)=C\[Si](C)(C)C)cc1, C13H20OSi

Frequencies (harmonic, cm-1): 33, 38, 44, 90, 101, 133, 146, 151, 162, 171, 178, 187, 205, 212, 232, 243, 266, 284, 314, 343, 417, 422, 469, 508, 561, 578, 622, 648, 664, 677, 698, 702, 742, 748, 764, 795, 826, 828, 834, 853, 862, 868, 885, 955, 978, 1021, 1033, 1062, 1077, 1092, 1126, 1183, 1193, 1210, 1213, 1282, 1283, 1286, 1292, 1326, 1334, 1370, 1410, 1441, 1457, 1460, 1462, 1468, 1472, 1478, 1480, 1485, 1489, 1506, 1518, 1551, 1618, 1651, 1664, 3021, 3024, 3025, 3025, 3028, 3083, 3089, 3089, 3103, 3104, 3107, 3110, 3119, 3120, 3126, 3158, 3179, 3189, 3206, 3218
Zero-point energy: 8.031 eV
Entropy at 298.15 K (vibrations below 60 cm^-1 counted as 60): 570.0 J/(mol K)
Rotational constants (GHz): 0.835, 0.318, 0.268

### CS[C@H](N)[C@]1(C[C@@](C)(Br)N(C)C)C[C@H](C(F)F)CN1, C12H24BrF2N3S

Frequencies (harmonic, cm-1): 23, 33, 40, 65, 72, 89, 101, 118, 126, 145, 154, 167, 173, 186, 193, 199, 221, 246, 255, 266, 282, 306, 312, 356, 387, 399, 406, 426, 466, 471, 484, 500, 520, 548, 579, 653, 673, 727, 734, 743, 762, 802, 847, 865, 874, 887, 908, 940, 976, 982, 990, 1016, 1045, 1050, 1068, 1077, 1083, 1097, 1111, 1117, 1121, 1128, 1149, 1176, 1180, 1194, 1210, 1217, 1263, 1277, 1290, 1308, 1319, 1325, 1333, 1338, 1360, 1364, 1374, 1383, 1387, 1416, 1418, 1427, 1443, 1472, 1478, 1485, 1488, 1490, 1496, 1504, 1507, 1510, 1518, 1521, 1526, 1541, 1617, 2967, 3006, 3010, 3037, 3041, 3050, 3059, 3075, 3079, 3095, 3112, 3115, 3124, 3126, 3131, 3134, 3141, 3145, 3152, 3162, 3165, 3492, 3493, 3594
Zero-point energy: 10.005 eV
Entropy at 298.15 K (vibrations below 60 cm^-1 counted as 60): 651.4 J/(mol K)
Rotational constants (GHz): 0.355, 0.172, 0.140

### CS[C@H](N)[C@]1(C[C@@](C)(Br)N(C)C)C[C@@H](C(F)F)CN1, C12H24BrF2N3S

Frequencies (harmonic, cm-1): 22, 34, 53, 67, 88, 104, 118, 119, 124, 135, 153, 168, 174, 200, 216, 219, 232, 241, 265, 281, 296, 318, 338, 340, 355, 376, 380, 403, 453, 463, 472, 475, 501, 519, 569, 631, 654, 705, 715, 732, 762, 802, 864, 892, 902, 909, 915, 945, 982, 986, 993, 1024, 1044, 1062, 1067, 1081, 1086, 1097, 1103, 1118, 1130, 1140, 1150, 1166, 1177, 1196, 1217, 1222, 1254, 1275, 1292, 1309, 1315, 1322, 1327, 1342, 1360, 1366, 1375, 1387, 1397, 1409, 1421, 1443, 1453, 1471, 1474, 1476, 1487, 1496, 1497, 1498, 1502, 1506, 1515, 1519, 1528, 1538, 1667, 3002, 3014, 3045, 3046, 3054, 3063, 3072, 3081, 3087, 3094, 3098, 3102, 3112, 3129, 3136, 3137, 3149, 3149, 3153, 3164, 3173, 3453, 3504, 3586
Zero-point energy: 10.016 eV
Entropy at 298.15 K (vibrations below 60 cm^-1 counted as 60): 646.6 J/(mol K)
Rotational constants (GHz): 0.282, 0.216, 0.147

### C=C/C=C(/Cc1ccccc1)C(=O)CF, C13H13FO

Frequencies (harmonic, cm-1): 26, 35, 41, 60, 115, 126, 170, 183, 203, 225, 286, 322, 357, 396, 411, 446, 478, 501, 574, 623, 639, 675, 692, 711, 717, 765, 825, 863, 903, 930, 939, 953, 986, 991, 1008, 1018, 1021, 1030, 1050, 1079, 1100, 1130, 1173, 1197, 1200, 1212, 1228, 1252, 1274, 1306, 1322, 1342, 1370, 1380, 1390, 1460, 1474, 1483, 1491, 1533, 1626, 1633, 1653, 1676, 1737, 3046, 3064, 3102, 3130, 3139, 3146, 3171, 3175, 3187, 3197, 3208, 3214, 3246
Zero-point energy: 6.140 eV
Entropy at 298.15 K (vibrations below 60 cm^-1 counted as 60): 501.1 J/(mol K)
Rotational constants (GHz): 1.011, 0.374, 0.332